Conformers of NC(CCc1ccccc1)CCc1ccccc1, calculated (isolated molecules, atoms numbered as in the SMILES, hydrogens last, from a machine-learned potential, ±0.4 kJ/mol)

conformer  shape                                                                                         relative energy (kJ/mol)
1          H19-N1-C2-C3 61°; N1-C2-C3-C4 -163°; C2-C3-C4-C5 67°; C3-C4-C5-C6 -99°; N1-C2-C11-C12 69°     0.00
2          H19-N1-C2-C3 64°; N1-C2-C3-C4 -67°; C2-C3-C4-C5 -62°; C3-C4-C5-C6 103°; N1-C2-C11-C12 60°     6.06
3          H19-N1-C2-C3 72°; N1-C2-C3-C4 -55°; C2-C3-C4-C5 -54°; C3-C4-C5-C6 -50°; N1-C2-C11-C12 -179°   6.66
4          H19-N1-C2-C3 -60°; N1-C2-C3-C4 -171°; C2-C3-C4-C5 173°; C3-C4-C5-C6 84°; N1-C2-C11-C12 59°    8.48
5          H19-N1-C2-C3 -168°; N1-C2-C3-C4 179°; C2-C3-C4-C5 -57°; C3-C4-C5-C6 112°; N1-C2-C11-C12 -60°  9.43